## Computed isomers of C14H18O3 (gas phase, 298.15 K, machine-learned potential, ±1.1 kJ/mol)

isomer: ΔH relative to the lowest isomer listed (kJ/mol)
C=C(COC)CO/C=C\c1ccc(OC)cc1: 0.0
C=C(COC)CO/C=C/c1ccc(OC)cc1: 6.2